## Vibrations, computed (isolated molecules, harmonic)

### COC[Si](C)(C)c1cccc(C(F)(F)F)c1Cc1ccccc1, C18H21F3OSi

Frequencies (harmonic, cm-1): 22, 25, 43, 48, 57, 73, 81, 95, 118, 124, 135, 144, 180, 186, 197, 204, 216, 220, 242, 249, 261, 294, 299, 334, 348, 367, 390, 409, 416, 464, 477, 494, 516, 575, 598, 622, 629, 644, 659, 696, 706, 708, 711, 737, 743, 758, 778, 802, 811, 823, 834, 856, 857, 866, 873, 909, 953, 971, 976, 987, 1004, 1004, 1019, 1051, 1098, 1102, 1109, 1155, 1164, 1166, 1172, 1184, 1195, 1204, 1205, 1208, 1212, 1230, 1243, 1261, 1288, 1295, 1299, 1322, 1334, 1344, 1347, 1371, 1459, 1461, 1466, 1468, 1471, 1474, 1487, 1488, 1497, 1498, 1510, 1514, 1533, 1623, 1632, 1632, 1653, 2946, 2993, 3010, 3029, 3030, 3056, 3066, 3108, 3108, 3110, 3121, 3124, 3131, 3165, 3179, 3187, 3189, 3198, 3204, 3206, 3226
Zero-point energy: 219.6 kcal/mol
Entropy at 298.15 K (vibrations below 60 cm^-1 counted as 60): 676.9 J/(mol K)
Rotational constants (GHz): 0.285, 0.227, 0.156

### COC[Si](C)(C)c1cccc2c1S[C@@H](Cl)C[C@@H](/C=N/O)C2, C15H22ClNO2SSi

Frequencies (harmonic, cm-1): 20, 32, 42, 59, 63, 72, 95, 98, 100, 114, 131, 137, 152, 162, 180, 191, 205, 219, 226, 234, 249, 261, 277, 305, 311, 341, 354, 383, 393, 404, 428, 455, 478, 496, 514, 544, 589, 646, 661, 700, 707, 716, 739, 748, 755, 776, 784, 801, 824, 857, 865, 877, 898, 914, 937, 956, 967, 973, 999, 1051, 1062, 1073, 1108, 1130, 1144, 1157, 1164, 1176, 1184, 1209, 1211, 1224, 1246, 1246, 1258, 1284, 1284, 1289, 1290, 1299, 1327, 1330, 1339, 1376, 1394, 1437, 1445, 1457, 1466, 1467, 1469, 1474, 1478, 1485, 1489, 1490, 1497, 1516, 1612, 1614, 1703, 2947, 2982, 2990, 3029, 3029, 3034, 3035, 3047, 3055, 3083, 3088, 3099, 3102, 3106, 3109, 3129, 3130, 3134, 3171, 3188, 3202, 3844
Zero-point energy: 217.2 kcal/mol
Entropy at 298.15 K (vibrations below 60 cm^-1 counted as 60): 692.2 J/(mol K)
Rotational constants (GHz): 0.388, 0.137, 0.113

### COC[Si](C)(C)c1cccc2c1S[C@@H](Cl)C[C@H](/C=N\O)C2, C15H22ClNO2SSi

Frequencies (harmonic, cm-1): 25, 35, 39, 57, 64, 80, 93, 96, 104, 110, 124, 133, 166, 177, 190, 199, 208, 216, 225, 248, 255, 271, 292, 294, 328, 351, 362, 388, 409, 428, 434, 483, 510, 522, 538, 573, 656, 671, 692, 699, 707, 725, 738, 750, 760, 776, 792, 813, 821, 840, 861, 865, 880, 904, 920, 926, 944, 973, 981, 1001, 1035, 1062, 1094, 1128, 1138, 1157, 1171, 1184, 1192, 1211, 1214, 1230, 1242, 1246, 1264, 1271, 1284, 1288, 1296, 1311, 1330, 1341, 1348, 1380, 1385, 1405, 1437, 1458, 1464, 1467, 1469, 1476, 1478, 1485, 1489, 1491, 1497, 1516, 1611, 1614, 1704, 2946, 2981, 2990, 3025, 3031, 3035, 3046, 3048, 3055, 3085, 3100, 3101, 3111, 3116, 3126, 3132, 3133, 3165, 3173, 3188, 3201, 3843
Zero-point energy: 217.6 kcal/mol
Entropy at 298.15 K (vibrations below 60 cm^-1 counted as 60): 684.6 J/(mol K)
Rotational constants (GHz): 0.349, 0.170, 0.128

### COC[Si](C)(C)c1ccccc1, C10H16OSi

Frequencies (harmonic, cm-1): 12, 51, 60, 82, 117, 128, 152, 173, 198, 202, 228, 240, 244, 293, 355, 397, 428, 472, 627, 643, 688, 708, 710, 712, 741, 762, 775, 836, 862, 865, 869, 934, 968, 992, 1009, 1014, 1050, 1095, 1139, 1157, 1174, 1183, 1209, 1210, 1237, 1285, 1291, 1297, 1327, 1357, 1457, 1463, 1464, 1464, 1469, 1474, 1487, 1497, 1516, 1522, 1615, 1638, 2953, 2991, 2992, 3030, 3031, 3048, 3114, 3114, 3118, 3120, 3132, 3157, 3168, 3182, 3191, 3204
Zero-point energy: 147.5 kcal/mol
Entropy at 298.15 K (vibrations below 60 cm^-1 counted as 60): 505.9 J/(mol K)
Rotational constants (GHz): 1.454, 0.425, 0.407

### COC[Si](C)(C)c1ccnnc1CN, C9H17N3OSi

Frequencies (harmonic, cm-1): 34, 56, 82, 96, 102, 107, 136, 139, 165, 183, 191, 195, 224, 238, 262, 283, 289, 332, 343, 402, 422, 469, 542, 636, 653, 692, 699, 713, 737, 770, 802, 830, 841, 864, 869, 875, 888, 968, 994, 1013, 1034, 1074, 1117, 1150, 1157, 1164, 1183, 1211, 1219, 1240, 1258, 1281, 1291, 1313, 1324, 1376, 1432, 1457, 1460, 1463, 1469, 1472, 1478, 1493, 1497, 1516, 1525, 1569, 1601, 1659, 2957, 2991, 3020, 3030, 3031, 3046, 3049, 3098, 3107, 3109, 3122, 3137, 3139, 3178, 3195, 3489, 3574
Zero-point energy: 161.4 kcal/mol
Entropy at 298.15 K (vibrations below 60 cm^-1 counted as 60): 545.6 J/(mol K)
Rotational constants (GHz): 0.764, 0.474, 0.410